## Computed isomers (isolated molecules, 298.15 K, from a machine-learned potential, ±0.7 kcal/mol)

### C16H14N2O2S

isomer: relative enthalpy (kcal/mol)
- NS(=O)(=O)c1ccccc1Cc1cccc2cnccc12: 0.0
- O=Cc1ccccc1CC(=O)c1cnc2c(n1)CCSC2: 7.8
- CCOc1cnc2ccccc2c1C(=O)Cc1ccns1: 15.0
- O=C(c1ccccc1)[C@H]1CO[C@@]2(Sc3ccncn3)C[C@@H]12: 37.6
- c1ccc2c3c(cc(COc4cnon4)c2c1)CCSC3: 55.9
- C#Cc1c(SC)cccc1N(C)c1cccc([N+](=O)[O-])c1: 108.3

### C7H4F3NO

- O=Cc1cc(C(F)(F)F)ccn1: 0.0
- O=Cc1ccc(C(F)(F)F)nc1: 0.8
- O=Cc1ccnc(C(F)(F)F)c1: 1.4
- O=Cc1cccnc1C(F)(F)F: 3.5